# Calculated conformers (gas phase, atoms numbered as in the SMILES, hydrogens last, ±0.004 eV)

## NC(=O)CC(=O)N[C@]1(O)CC[C@H]1F

conformer: shape, energy above the lowest (eV)
- 1: H14-N1-C2-O3 1°; N1-C2-C4-C5 131°; C2-C4-C5-O6 -146°; C4-C5-N7-C8 177°; C5-N7-C8-O9 -54°; hydrogen bond N7-H···O3 1.98 Å; hydrogen bond O9-H···O6 2.11 Å, 0.000
- 2: H14-N1-C2-O3 -177°; N1-C2-C4-C5 -133°; C2-C4-C5-O6 148°; C4-C5-N7-C8 179°; C5-N7-C8-O9 -51°; hydrogen bond N7-H···O3 1.96 Å; hydrogen bond O9-H···O6 2.12 Å, 0.002
- 3: H14-N1-C2-O3 7°; N1-C2-C4-C5 44°; C2-C4-C5-O6 -55°; C4-C5-N7-C8 176°; C5-N7-C8-O9 -57°; hydrogen bond N1-H···O6 2.03 Å; hydrogen bond O9-H···O6 2.22 Å, 0.013
- 4: H14-N1-C2-O3 0°; N1-C2-C4-C5 -126°; C2-C4-C5-O6 145°; C4-C5-N7-C8 -177°; C5-N7-C8-O9 -179°; hydrogen bond N7-H···O3 2.00 Å, 0.015
- 5: H14-N1-C2-O3 178°; N1-C2-C4-C5 130°; C2-C4-C5-O6 -150°; C4-C5-N7-C8 175°; C5-N7-C8-O9 -57°; hydrogen bond N7-H···O3 1.99 Å; hydrogen bond O9-H···O6 2.16 Å, 0.056

## NC(=O)CC(=O)Nc1ccncn1

- 1: H14-N1-C2-O3 177°; N1-C2-C4-C5 129°; C2-C4-C5-O6 -144°; C4-C5-N7-C8 178°; C5-N7-C8-C9 -4°; hydrogen bond N7-H···O3 1.95 Å, 0.000
- 2: H14-N1-C2-O3 171°; N1-C2-C4-C5 41°; C2-C4-C5-O6 -51°; C4-C5-N7-C8 177°; C5-N7-C8-C9 1°; hydrogen bond N1-H···O6 2.03 Å, 0.018
- 3: H14-N1-C2-O3 7°; N1-C2-C4-C5 58°; C2-C4-C5-O6 -78°; C4-C5-N7-C8 -6°; C5-N7-C8-C9 -27°; hydrogen bond N1-H···O6 2.29 Å, 0.161

## NC(=O)C[C@](Cl)(CC(=O)F)c1cnno1

- 1: H16-N1-C2-O3 -7°; N1-C2-C4-C5 -118°; C2-C4-C5-Cl6 63°; C4-C5-C7-C8 -61°; C5-C7-C8-O9 -2°, 0.000
- 2: H16-N1-C2-O3 0°; N1-C2-C4-C5 173°; C2-C4-C5-Cl6 -178°; C4-C5-C7-C8 54°; C5-C7-C8-O9 -12°, 0.006
- 3: H16-N1-C2-O3 173°; N1-C2-C4-C5 -86°; C2-C4-C5-Cl6 177°; C4-C5-C7-C8 60°; C5-C7-C8-O9 -66°; hydrogen bond N1-H···O9 2.10 Å, 0.009
- 4: H16-N1-C2-O3 2°; N1-C2-C4-C5 135°; C2-C4-C5-Cl6 -175°; C4-C5-C7-C8 56°; C5-C7-C8-O9 -9°, 0.009
- 5: H16-N1-C2-O3 -10°; N1-C2-C4-C5 166°; C2-C4-C5-Cl6 179°; C4-C5-C7-C8 54°; C5-C7-C8-O9 -12°, 0.030